# Calculated geometry (gas phase, Å, at the energy minimum)

## COC(=O)S[C@@H]1NC[C@@](Br)([C@@](O)(F)c2cccnn2)CS1, C11H13BrFN3O3S2

Rotational constants (GHz): 0.398, 0.119, 0.107

34
COC(=O)S[C@@H]1NC[C@@](Br)([C@@](O)(F)c2cccnn2)CS1
C 5.7031 3.1701 0.0020
O 4.3714 3.5593 0.3730
C 3.5604 2.5341 0.6498
O 3.8614 1.3745 0.6014
S 1.9838 3.1971 1.1242
C 1.0841 1.6375 1.2022
N 0.6382 1.2419 -0.1043
C -0.0559 -0.0309 -0.1077
C -1.3294 -0.0809 0.7505
Br -2.6233 1.1790 -0.0134
C -1.9232 -1.5115 0.7343
O -1.0182 -2.3487 1.3416
F -3.0813 -1.4967 1.4878
C -2.3011 -2.0490 -0.6387
C -3.5102 -1.7493 -1.2690
C -3.7173 -2.3331 -2.4964
C -2.7158 -3.1689 -2.9937
N -1.5984 -3.4527 -2.3354
N -1.4060 -2.8839 -1.1473
C -1.0523 0.3116 2.2006
S -0.2597 1.9218 2.4123
H 5.6759 2.5527 -0.8912
H 6.2291 4.0981 -0.1860
H 6.1717 2.6168 0.8111
H 1.7616 0.8761 1.5872
H 0.0539 1.9689 -0.5022
H 0.6265 -0.7901 0.2795
H -0.2932 -0.2904 -1.1380
H -0.7719 -3.0150 0.6785
H -4.2349 -1.1069 -0.7963
H -4.6226 -2.1668 -3.0608
H -2.8118 -3.6535 -3.9546
H -1.9797 0.3490 2.7673
H -0.4148 -0.4600 2.6320

## COC(=O)S[C@@H]1NC[C@@](Br)([C@](O)(F)c2cccnn2)CS1, C11H13BrFN3O3S2

Rotational constants (GHz): 0.478, 0.121, 0.110

34
COC(=O)S[C@@H]1NC[C@@](Br)([C@](O)(F)c2cccnn2)CS1
C 3.3698 4.1616 3.8462
O 2.7136 3.8625 2.6045
C 1.7523 2.9381 2.7052
O 1.4443 2.3617 3.7106
S 0.9811 2.7595 1.1184
C -0.0406 1.3063 1.5136
N 0.7455 0.1086 1.5636
C 1.3034 -0.3441 0.3019
C 0.2866 -0.5895 -0.8282
Br 1.3539 -0.8474 -2.4664
C -0.5352 -1.8854 -0.6053
O -1.1730 -1.8574 0.6198
F 0.3511 -2.9299 -0.5403
C -1.5311 -2.1826 -1.7130
C -1.2310 -2.9936 -2.8068
C -2.2425 -3.1809 -3.7198
C -3.4595 -2.5438 -3.4742
N -3.6958 -1.7875 -2.4077
N -2.7163 -1.6182 -1.5219
C -0.5471 0.6630 -1.0923
S -1.4570 1.2663 0.3548
H 4.1107 4.9137 3.6035
H 3.8412 3.2679 4.2447
H 2.6523 4.5442 4.5669
H -0.4701 1.4841 2.4967
H 0.1968 -0.6270 1.9885
H 1.8687 -1.2553 0.4829
H 2.0002 0.4155 -0.0537
H -2.0461 -1.4627 0.4689
H -0.2572 -3.4464 -2.9065
H -2.1132 -3.7975 -4.5967
H -4.2946 -2.6442 -4.1526
H 0.1283 1.4460 -1.4359
H -1.2896 0.4946 -1.8693

## COC(=O)S[C@@H]1OC[C@@H](S(N)(=O)=O)[C@H](CF)C[C@@]1(F)S(N)(=O)=O, C9H16F2N2O7S3

Rotational constants (GHz): 0.261, 0.180, 0.124

39
COC(=O)S[C@@H]1OC[C@@H](S(N)(=O)=O)[C@H](CF)C[C@@]1(F)S(N)(=O)=O
C 1.6133 -0.9048 3.9852
O 0.9353 -0.0768 3.0214
C 0.4945 1.0796 3.5224
O 0.6451 1.4519 4.6521
S -0.3785 2.0888 2.3548
C -0.2875 1.0724 0.8570
O 0.9773 1.2376 0.2701
C 1.5369 0.0348 -0.2278
C 1.0428 -0.3036 -1.6384
S 1.7735 -1.8646 -2.1325
N 3.3665 -1.6626 -1.7786
O 1.6752 -1.9709 -3.5535
O 1.2533 -2.8719 -1.2623
C -0.4957 -0.3404 -1.7418
C -0.9846 -0.8720 -3.0869
F -2.3654 -0.7847 -3.1175
C -1.0603 1.0822 -1.5484
C -1.3973 1.4742 -0.1190
F -1.5837 2.8469 -0.0947
S -3.0176 0.7511 0.3653
N -3.5839 1.6275 1.6042
O -2.7178 -0.5551 0.8554
O -3.9033 0.9762 -0.7235
H 2.4883 -0.3880 4.3678
H 0.9432 -1.1439 4.8052
H 1.8942 -1.7998 3.4428
H -0.4477 0.0351 1.1470
H 2.6108 0.1931 -0.2470
H 1.3088 -0.7915 0.4516
H 1.4398 0.4242 -2.3503
H 3.9289 -1.7144 -2.6158
H 3.6694 -2.3087 -1.0640
H -0.8868 -1.0128 -0.9737
H -0.7215 -1.9143 -3.2351
H -0.5897 -0.2817 -3.9153
H -0.3369 1.8221 -1.8925
H -1.9698 1.1962 -2.1342
H -2.9908 1.6158 2.4228
H -3.8783 2.5531 1.3279

## COC(=O)S[C@@H]1OC[C@@H](S(N)(=O)=O)[C@H](CF)C[C@]1(F)S(N)(=O)=O, C9H16F2N2O7S3

Rotational constants (GHz): 0.278, 0.159, 0.124

39
COC(=O)S[C@@H]1OC[C@@H](S(N)(=O)=O)[C@H](CF)C[C@]1(F)S(N)(=O)=O
C 1.6388 4.1207 -3.8481
O 0.9407 2.8996 -3.5486
C 0.8130 2.6514 -2.2455
O 1.2349 3.3321 -1.3549
S -0.1116 1.1389 -2.0761
C 0.0195 1.0295 -0.2657
O 1.2302 0.4753 0.1756
C 1.5525 -0.8216 -0.3088
C 1.1438 -1.9344 0.6433
S 2.1759 -1.9317 2.1042
N 1.6615 -0.5986 2.9040
O 1.7955 -3.0377 2.9292
O 3.5263 -1.7979 1.6556
C -0.3464 -2.0137 1.0225
C -0.7948 -3.4602 1.0271
F -0.7222 -3.9689 -0.2684
C -1.2812 -1.1942 0.1248
C -1.1887 0.3082 0.3444
F -1.1292 0.5731 1.7022
S -2.7413 1.1200 -0.1896
N -3.7625 0.6018 0.9745
O -2.5259 2.5234 -0.0629
O -3.1791 0.5158 -1.4047
H 1.1090 4.9666 -3.4198
H 1.6545 4.1808 -4.9292
H 2.6471 4.0808 -3.4464
H 0.0141 2.0553 0.0955
H 2.6318 -0.8431 -0.4385
H 1.0918 -0.9912 -1.2827
H 1.4504 -2.8677 0.1600
H 2.0561 0.2589 2.5417
H 1.7870 -0.7167 3.8996
H -0.4659 -1.6451 2.0422
H -1.8302 -3.5491 1.3543
H -0.1500 -4.0648 1.6611
H -1.1304 -1.4156 -0.9315
H -2.3025 -1.4956 0.3615
H -4.6195 0.2471 0.5778
H -3.8929 1.2683 1.7203

## COC(=O)S[C@@H]1SCS[C@@H]1C(C)=O, C7H10O3S3

Rotational constants (GHz): 0.942, 0.370, 0.329

23
COC(=O)S[C@@H]1SCS[C@@H]1C(C)=O
C -0.3998 -1.0008 -4.1813
O -1.1851 -0.8451 -2.9892
C -0.4928 -0.9739 -1.8545
O 0.6866 -1.2116 -1.7867
S -1.5820 -0.7198 -0.4881
C -0.3878 -1.0956 0.8280
S -1.3238 -1.5513 2.3221
C -0.3543 -0.5487 3.4788
S 1.2828 -0.2931 2.7725
C 0.5989 0.0315 1.1237
C 0.0115 1.4352 1.1658
C 0.9299 2.5369 0.7152
O -1.1109 1.6375 1.5715
H 0.3816 -0.2467 -4.2166
H -1.0967 -0.8722 -5.0004
H 0.0500 -1.9892 -4.2072
H 0.1783 -1.9609 0.4949
H -0.2372 -1.1031 4.4068
H -0.8510 0.4017 3.6538
H 1.4242 -0.0194 0.4142
H 1.0936 2.4383 -0.3594
H 0.4846 3.5024 0.9319
H 1.8994 2.4479 1.2042

## COC(=O)Sc1cc(CC[N+](=O)[O-])[nH]c1Cl, C8H9ClN2O4S

Rotational constants (GHz): 0.722, 0.213, 0.203

25
COC(=O)Sc1cc(CC[N+](=O)[O-])[nH]c1Cl
C -0.2462 3.8887 -3.4423
O -0.3180 2.4696 -3.6421
C -0.3220 1.7592 -2.5076
O -0.2635 2.2142 -1.4009
S -0.4375 0.0377 -2.9444
C -0.4238 -0.6554 -1.3508
C 0.6901 -1.2029 -0.6487
C 0.2457 -1.6316 0.5757
C 0.9929 -2.2641 1.7007
C 1.2602 -1.3421 2.8754
N 0.0286 -1.0160 3.6723
O 0.1319 -0.1122 4.4782
O -0.9826 -1.6848 3.4927
N -1.1045 -1.3661 0.6425
C -1.5083 -0.7798 -0.5138
Cl -3.1195 -0.2924 -0.7356
H -0.2293 4.3180 -4.4369
H 0.6563 4.1456 -2.8945
H -1.1147 4.2329 -2.8876
H 1.6986 -1.2692 -1.0196
H 1.9670 -2.5685 1.3179
H 0.4900 -3.1640 2.0532
H 1.6618 -0.3796 2.5719
H 1.9337 -1.7943 3.6010
H -1.6869 -1.5430 1.4435